A distorted molecule: calculated positions (bohr), displacements from the relaxed shape (bohr), forces (hartree/bohr, ±0.00018) and work on the way back, half of force times distance (hartree); atoms in the order of the SMILES, hydrogens last

Nc1ccc(N(C(=O)O)C(F)F)cc1

{"atoms": ["N", "C", "C", "C", "C", "N", "C", "O", "O", "C", "F", "F", "C", "C", "H", "H", "H", "H", "H", "H", "H", "H"],
 "positions": [[4.403, -0.4, -5.707], [2.808, -0.264, -3.62], [1.312, -2.332, -2.94], [-0.355, -2.159, -0.926], [-0.549, 0.076, 0.434], [-2.279, 0.253, 2.511], [-1.609, -0.243, 4.966], [-2.829, -0.093, 6.554], [0.822, -0.962, 5.127], [-4.793, 1.034, 2.047], [-4.826, 3.351, 0.961], [-5.915, -0.539, 0.368], [0.913, 2.149, -0.239], [2.583, 1.981, -2.25], [5.858, 0.822, -5.676], [4.97, -2.157, -6.161], [1.451, -4.073, -4.003], [-1.511, -3.76, -0.402], [1.109, -1.262, 6.9], [-5.857, 1.066, 3.795], [0.74, 3.887, 0.82], [3.714, 3.603, -2.772]],
 "displacements": [[0.0, 0.0, 0.0], [0.0, 0.0, 0.0], [0.0, 0.0, 0.0], [0.0, 0.0, 0.0], [0.0, 0.0, 0.0], [0.0, 0.0, 0.0], [0.0, 0.0, 0.0], [0.167, -0.021, -0.215], [0.0, 0.0, 0.0], [0.0, 0.0, 0.0], [0.0, 0.0, 0.0], [0.0, 0.0, 0.0], [0.0, 0.0, 0.0], [0.0, 0.0, 0.0], [0.0, 0.0, 0.0], [0.0, 0.0, 0.0], [0.0, 0.0, 0.0], [0.0, 0.0, 0.0], [0.0, 0.0, 0.0], [0.0, 0.0, 0.0], [0.0, 0.0, 0.0], [0.0, 0.0, 0.0]],
 "forces": [[0.0008, 0.0, -0.0008], [-0.0008, -0.001, 0.0003], [0.0002, 0.0002, -0.0001], [0.0004, -0.0002, -0.0006], [-0.0023, 0.001, 0.0005], [0.0021, 0.0024, -0.0225], [0.1994, -0.0247, -0.2589], [-0.2274, 0.0284, 0.2925], [0.0239, -0.0059, -0.007], [0.0073, -0.0023, 0.0], [-0.0015, 0.0013, -0.0004], [-0.002, 0.0, -0.0005], [0.0, -0.0008, -0.0002], [0.0003, 0.0009, 0.0002], [-0.0002, -0.0002, 0.0], [-0.0001, 0.0003, 0.0002], [0.0001, 0.0002, 0.0001], [0.0001, 0.0004, -0.0001], [0.0007, 0.0, -0.0018], [-0.0011, 0.0004, -0.0005], [0.0, -0.0001, -0.0002], [0.0, -0.0003, -0.0001]],
 "work": [[0.0], [0.0], [0.0], [0.0], [0.0], [0.0], [0.0], [0.0507], [0.0], [0.0], [0.0], [0.0], [0.0], [0.0], [0.0], [0.0], [0.0], [0.0], [0.0], [0.0], [0.0], [0.0]]}

Sum of the work: 0.0507 hartree. Energy above the relaxed shape: 0.0431 hartree